**Conformers, calculated (gas phase, atoms numbered as in the SMILES, hydrogens last, from a machine-learned potential, ±0.4 kJ/mol)**

C[Si](C)(C)/C=C/C=C/Oc1ccccc1:

| conformer | shape | ΔE (kJ/mol) |
| --- | --- | --- |
| 1 | C1-Si2-C5-C6 -3°; C5-C6-C7-C8 180°; C7-C8-O9-C10 -153°; C8-O9-C10-C11 28° | 0.00 |
| 2 | C1-Si2-C5-C6 0°; C5-C6-C7-C8 -180°; C7-C8-O9-C10 -1°; C8-O9-C10-C11 -88° | 2.05 |
| 3 | C1-Si2-C5-C6 -57°; C5-C6-C7-C8 180°; C7-C8-O9-C10 -4°; C8-O9-C10-C11 -80° | 7.14 |
| 4 | C1-Si2-C5-C6 -116°; C5-C6-C7-C8 -29°; C7-C8-O9-C10 153°; C8-O9-C10-C11 154° | 11.79 |

C[Si](C)(C)/C=C/C=C\Oc1ccccc1:

| conformer | shape | ΔE (kJ/mol) |
| --- | --- | --- |
| 1 | C1-Si2-C5-C6 -2°; C5-C6-C7-C8 178°; C7-C8-O9-C10 155°; C8-O9-C10-C11 152° | 0.00 |
| 2 | C1-Si2-C5-C6 -116°; C5-C6-C7-C8 180°; C7-C8-O9-C10 151°; C8-O9-C10-C11 -30° | 0.09 |
| 3 | C1-Si2-C5-C6 -5°; C5-C6-C7-C8 180°; C7-C8-O9-C10 -150°; C8-O9-C10-C11 -154° | 0.15 |
| 4 | C1-Si2-C5-C6 -120°; C5-C6-C7-C8 174°; C7-C8-O9-C10 -47°; C8-O9-C10-C11 -34° | 8.48 |

C[Si](C)(C)/C=C\C=C/Oc1ccccc1:

| conformer | shape | ΔE (kJ/mol) |
| --- | --- | --- |
| 1 | C1-Si2-C5-C6 -60°; C5-C6-C7-C8 178°; C7-C8-O9-C10 155°; C8-O9-C10-C11 -29° | 0.00 |
| 2 | C1-Si2-C5-C6 -180°; C5-C6-C7-C8 -179°; C7-C8-O9-C10 -153°; C8-O9-C10-C11 28° | 0.03 |
| 3 | C1-Si2-C5-C6 -62°; C5-C6-C7-C8 -180°; C7-C8-O9-C10 153°; C8-O9-C10-C11 152° | 0.08 |
| 4 | C1-Si2-C5-C6 58°; C5-C6-C7-C8 -176°; C7-C8-O9-C10 -156°; C8-O9-C10-C11 -150° | 0.15 |
| 5 | C1-Si2-C5-C6 -59°; C5-C6-C7-C8 180°; C7-C8-O9-C10 -150°; C8-O9-C10-C11 29° | 0.21 |

C[Si](C)(C)/C=C/[C@H](C=O)[C@H]1CO1:

| conformer | shape | ΔE (kJ/mol) |
| --- | --- | --- |
| 1 | C1-Si2-C5-C6 122°; C5-C6-C7-C8 -103°; C6-C7-C8-O9 -115°; C6-C7-C10-C11 -146° | 0.00 |
| 2 | C1-Si2-C5-C6 125°; C5-C6-C7-C8 -94°; C6-C7-C8-O9 -128°; C6-C7-C10-C11 -34° | 0.34 |
| 3 | C1-Si2-C5-C6 125°; C5-C6-C7-C8 -130°; C6-C7-C8-O9 -32°; C6-C7-C10-C11 84° | 0.45 |
| 4 | C1-Si2-C5-C6 -118°; C5-C6-C7-C8 23°; C6-C7-C8-O9 -121°; C6-C7-C10-C11 -141° | 0.48 |
| 5 | C1-Si2-C5-C6 180°; C5-C6-C7-C8 23°; C6-C7-C8-O9 -120°; C6-C7-C10-C11 -142° | 5.57 |

C[Si](C)(C)/C=C/[C@H](C=O)[C@@H]1CO1:

| conformer | shape | ΔE (kJ/mol) |
| --- | --- | --- |
| 1 | C1-Si2-C5-C6 1°; C5-C6-C7-C8 -129°; C6-C7-C8-O9 -2°; C6-C7-C10-C11 -98° | 0.00 |
| 2 | C1-Si2-C5-C6 2°; C5-C6-C7-C8 -115°; C6-C7-C8-O9 148°; C6-C7-C10-C11 156° | 0.18 |
| 3 | C1-Si2-C5-C6 -123°; C5-C6-C7-C8 90°; C6-C7-C8-O9 136°; C6-C7-C10-C11 160° | 0.44 |
| 4 | C1-Si2-C5-C6 -117°; C5-C6-C7-C8 -121°; C6-C7-C8-O9 -117°; C6-C7-C10-C11 12° | 2.01 |

C[Si](C)(C)/C=C\[C@H](C=O)[C@H]1CO1:

| conformer | shape | ΔE (kJ/mol) |
| --- | --- | --- |
| 1 | C1-Si2-C5-C6 -63°; C5-C6-C7-C8 -112°; C6-C7-C8-O9 -116°; C6-C7-C10-C11 -149° | 0.00 |
| 2 | C1-Si2-C5-C6 61°; C5-C6-C7-C8 -113°; C6-C7-C8-O9 124°; C6-C7-C10-C11 -27° | 0.29 |
| 3 | C1-Si2-C5-C6 65°; C5-C6-C7-C8 -135°; C6-C7-C8-O9 -35°; C6-C7-C10-C11 84° | 2.11 |
| 4 | C1-Si2-C5-C6 -65°; C5-C6-C7-C8 -113°; C6-C7-C8-O9 126°; C6-C7-C10-C11 -152° | 3.50 |